**Bond dissociation enthalpies (calculated, isolated molecules, 298.15 K, ±2 kJ/mol)**

C=CCCC(C)Cl

bond: radicals formed, bond dissociation enthalpy (kJ/mol)
C-H: [CH]=CCCC(C)Cl + [H], 467
C-H: C=[C]CCC(C)Cl + [H], 450
C-H: [CH2]C(Cl)CCC=C + [H], 425
C-C: [CH]=C + [CH2]CC(C)Cl, 422
C-H: C=CC[CH]C(C)Cl + [H], 414
C-H: C=CCC[C](C)Cl + [H], 405
C-C: C=CCC[CH]Cl + [CH3], 374
C-C: [CH2]CC=C + C[CH]Cl, 372
C-Cl: C=CCC[CH]C + [Cl], 360
C-H: C=C[CH]CC(C)Cl + [H], 359
C-C: [CH2]C=C + [CH2]C(C)Cl, 315

C=CCCC(Cl)Cc1ccccc1

C-H: C=CCCC(Cl)Cc1c[c]ccc1 + [H], 473
C-H: C=CCCC(Cl)Cc1cc[c]cc1 + [H], 473
C-H: C=CCCC(Cl)Cc1[c]cccc1 + [H], 471
C-H: [CH]=CCCC(Cl)Cc1ccccc1 + [H], 467
C-H: C=[C]CCC(Cl)Cc1ccccc1 + [H], 451
C-C: [CH2]C(Cl)CCC=C + [c]1ccccc1, 431
C-C: [CH]=C + [CH2]CC(Cl)Cc1ccccc1, 423
C-H: C=CC[CH]C(Cl)Cc1ccccc1 + [H], 415
C-H: C=CCC[C](Cl)Cc1ccccc1 + [H], 407
C-C: [CH2]CC=C + Cl[CH]Cc1ccccc1, 376
C-H: C=CCCC(Cl)[CH]c1ccccc1 + [H], 374
C-Cl: C=CCC[CH]Cc1ccccc1 + [Cl], 363
C-H: C=C[CH]CC(Cl)Cc1ccccc1 + [H], 361
C-C: C=CCC[CH]Cl + [CH2]c1ccccc1, 323
C-C: [CH2]C=C + [CH2]C(Cl)Cc1ccccc1, 317

CC#CC(Cl)CCO

C-C: [CH3] + [C]#CC(Cl)CCO, 529
C-C: [C]#CC + OCC[CH]Cl, 503
O-H: CC#CC(Cl)CC[O] + [H], 440
C-H: CC#CC(Cl)[CH]CO + [H], 415
C-H: CC#CC(Cl)C[CH]O + [H], 398
C-O: [CH2]CC(Cl)C#CC + [OH], 397
C-H: [CH2]C#CC(Cl)CCO + [H], 381
C-C: [CH2]C(Cl)C#CC + [CH2]O, 367
C-H: CC#C[C](Cl)CCO + [H], 359
C-C: CC#C[CH]Cl + [CH2]CO, 329
C-Cl: CC#C[CH]CCO + [Cl], 296

CC#CC(Cl)CCc1ccccc1

C-C: [CH3] + [C]#CC(Cl)CCc1ccccc1, 529
C-C: [C]#CC + Cl[CH]CCc1ccccc1, 503
C-H: CC#CC(Cl)CCc1cc[c]cc1 + [H], 472
C-H: CC#CC(Cl)CCc1c[c]ccc1 + [H], 471
C-H: CC#CC(Cl)CCc1[c]cccc1 + [H], 470
C-C: [CH2]CC(Cl)C#CC + [c]1ccccc1, 435
C-H: CC#CC(Cl)[CH]Cc1ccccc1 + [H], 414
C-H: [CH2]C#CC(Cl)CCc1ccccc1 + [H], 381
C-H: CC#CC(Cl)C[CH]c1ccccc1 + [H], 372
C-H: CC#C[C](Cl)CCc1ccccc1 + [H], 360
C-C: CC#C[CH]Cl + [CH2]Cc1ccccc1, 331
C-C: [CH2]C(Cl)C#CC + [CH2]c1ccccc1, 331
C-Cl: CC#C[CH]CCc1ccccc1 + [Cl], 303

CC#CC(Cl)CO

C-C: [CH3] + [C]#CC(Cl)CO, 532
C-C: [C]#CC + OC[CH]Cl, 509
O-H: CC#CC(Cl)C[O] + [H], 450
C-O: [CH2]C(Cl)C#CC + [OH], 402
C-H: CC#CC(Cl)[CH]O + [H], 393
C-H: [CH2]C#CC(Cl)CO + [H], 382
C-H: CC#C[C](Cl)CO + [H], 369
C-C: CC#C[CH]Cl + [CH2]O, 318
C-Cl: CC#C[CH]CO + [Cl], 306

CC#CC(Cl)Cc1ccc(C(F)(F)F)cc1

C-C: [CH3] + [C]#CC(Cl)Cc1ccc(C(F)(F)F)cc1, 532
C-C: [C]#CC + FC(F)(F)c1ccc(C[CH]Cl)cc1, 504
C-F: CC#CC(Cl)Cc1ccc([C](F)F)cc1 + [F], 499
C-H: CC#CC(Cl)Cc1c[c]c(C(F)(F)F)cc1 + [H], 477
C-H: CC#CC(Cl)Cc1[c]cc(C(F)(F)F)cc1 + [H], 473
C-C: CC#CC(Cl)Cc1cc[c]cc1 + F[C](F)F, 464
C-C: [CH2]C(Cl)C#CC + FC(F)(F)c1cc[c]cc1, 435
C-H: [CH2]C#CC(Cl)Cc1ccc(C(F)(F)F)cc1 + [H], 382
C-H: CC#CC(Cl)[CH]c1ccc(C(F)(F)F)cc1 + [H], 378
C-H: CC#C[C](Cl)Cc1ccc(C(F)(F)F)cc1 + [H], 361
C-Cl: CC#C[CH]Cc1ccc(C(F)(F)F)cc1 + [Cl], 299
C-C: CC#C[CH]Cl + [CH2]c1ccc(C(F)(F)F)cc1, 275

CC#CCC(C)Cl

C-C: [CH3] + [C]#CCC(C)Cl, 526
C-C: [C]#CC + [CH2]C(C)Cl, 520
C-H: [CH2]C(Cl)CC#CC + [H], 427
C-H: CC#CC[C](C)Cl + [H], 407
C-H: [CH2]C#CCC(C)Cl + [H], 381
C-C: CC#CC[CH]Cl + [CH3], 377
C-H: CC#C[CH]C(C)Cl + [H], 374
C-Cl: CC#CC[CH]C + [Cl], 360
C-C: [CH2]C#CC + C[CH]Cl, 321

CC(=O)CC(Cl)C1CC1

C-H: CC(=O)CC(Cl)C1[CH]C1 + [H], 455
C-H: CC(=O)CC(Cl)[C]1CC1 + [H], 444
C-C: CC(=O)C[CH]Cl + [CH]1CC1, 411
C-H: [CH2]C(=O)CC(Cl)C1CC1 + [H], 402
C-H: CC(=O)C[C](Cl)C1CC1 + [H], 396
C-H: CC(=O)[CH]C(Cl)C1CC1 + [H], 393
C-C: [CH3] + O=[C]CC(Cl)C1CC1, 357
C-C: C[C]=O + [CH2]C(Cl)C1CC1, 349
C-Cl: CC(=O)C[CH]C1CC1 + [Cl], 347
C-C: [CH2]C(C)=O + Cl[CH]C1CC1, 337